A relaxed molecule, calculated positions (Å). Atoms in the order of the SMILES, hydrogens last

**C=C[C@H](C[C@@H](C=C)C(F)(F)F)C(=C)C**

C3 [C@H]: H18, C4, C12 anticlockwise seen from C2
C5 [C@@H]: H21, C6, C8 clockwise seen from C4

atom,x (Å),y (Å),z (Å)
C1,-0.846,-2.309,0.899
C2,-0.878,-1.473,-0.138
C3,0.229,-0.523,-0.511
C4,-0.274,0.919,-0.479
C5,-0.693,1.352,0.932
C6,0.472,1.386,1.876
C7,0.534,0.673,2.998
C8,-1.363,2.709,0.881
F9,-1.795,3.094,2.085
F10,-2.429,2.704,0.068
F11,-0.534,3.664,0.434
C12,0.812,-0.930,-1.850
C13,0.637,-0.227,-2.971
C14,1.602,-2.205,-1.836
H15,-1.672,-2.973,1.114
H16,0.013,-2.350,1.556
H17,-1.750,-1.451,-0.786
H18,1.021,-0.632,0.237
H19,0.510,1.587,-0.840
H20,-1.126,1.024,-1.151
H21,-1.449,0.666,1.318
H22,1.301,2.024,1.591
H23,1.399,0.717,3.644
H24,-0.283,0.029,3.297
H25,1.062,-0.569,-3.905
H26,0.078,0.697,-2.997
H27,1.962,-2.457,-2.831
H28,2.462,-2.113,-1.169
H29,0.997,-3.032,-1.463